## Conformers, calculated (gas phase, atoms numbered as in the SMILES, hydrogens last, ±0.004 eV)

### CC(=O)Nc1cc(S)no1

conformer	shape	relative energy (eV)
1	C1-C2-N4-C5 -179°; C2-N4-C5-C6 0°; C6-C7-S8-H16 179°	0.000
2	C1-C2-N4-C5 180°; C2-N4-C5-C6 0°; C6-C7-S8-H16 -2°	0.044
3	C1-C2-N4-C5 0°; C2-N4-C5-C6 0°; C6-C7-S8-H16 178°	0.115
4	C1-C2-N4-C5 1°; C2-N4-C5-C6 179°; C6-C7-S8-H16 -180°	0.146
5	C1-C2-N4-C5 0°; C2-N4-C5-C6 0°; C6-C7-S8-H16 0°	0.175

### CC(=O)Nc1cc([N+](=O)[O-])no1

conformer	shape	relative energy (eV)
1	C1-C2-N4-C5 -180°; C2-N4-C5-C6 0°; C6-C7-N8-O9 0°	0.000
2	C1-C2-N4-C5 0°; C2-N4-C5-C6 0°; C6-C7-N8-O9 0°	0.118
3	C1-C2-N4-C5 1°; C2-N4-C5-C6 179°; C6-C7-N8-O9 2°	0.161

### CC(=O)Oc1cc(C(C)=O)no1

conformer	shape	relative energy (eV)
1	C1-C2-O4-C5 180°; C2-O4-C5-C6 -1°; C6-C7-C8-C9 -180°	0.000
2	C1-C2-O4-C5 178°; C2-O4-C5-C6 103°; C6-C7-C8-C9 -178°	0.044
3	C1-C2-O4-C5 4°; C2-O4-C5-C6 -111°; C6-C7-C8-C9 -178°	0.185
4	C1-C2-O4-C5 180°; C2-O4-C5-C6 1°; C6-C7-C8-C9 0°	0.194

### CC(=O)Oc1cc(C(N)=O)no1

conformer	shape	relative energy (eV)
1	C1-C2-O4-C5 -180°; C2-O4-C5-C6 0°; C6-C7-C8-N9 -180°; C7-C8-N9-H17 180°	0.000
2	C1-C2-O4-C5 178°; C2-O4-C5-C6 102°; C6-C7-C8-N9 180°; C7-C8-N9-H17 2°	0.041
3	C1-C2-O4-C5 -6°; C2-O4-C5-C6 111°; C6-C7-C8-N9 179°; C7-C8-N9-H17 -2°	0.180
4	C1-C2-O4-C5 180°; C2-O4-C5-C6 6°; C6-C7-C8-N9 -25°; C7-C8-N9-H17 -173°	0.256

### CC(=O)Oc1cc(C)on1

conformer	shape	relative energy (eV)
1	C1-C2-O4-C5 -180°; C2-O4-C5-C6 6°	0.000
2	C1-C2-O4-C5 -13°; C2-O4-C5-C6 133°	0.154

### CC(=O)Oc1cc(CN)no1

conformer	shape	relative energy (eV)
1	C1-C2-O4-C5 179°; C2-O4-C5-C6 2°; C6-C7-C8-N9 -69°; C7-C8-N9-H18 -58°	0.000
2	C1-C2-O4-C5 -179°; C2-O4-C5-C6 1°; C6-C7-C8-N9 49°; C7-C8-N9-H18 68°	0.001
3	C1-C2-O4-C5 -178°; C2-O4-C5-C6 -102°; C6-C7-C8-N9 -49°; C7-C8-N9-H18 174°	0.048
4	C1-C2-O4-C5 -176°; C2-O4-C5-C6 -97°; C6-C7-C8-N9 71°; C7-C8-N9-H18 -60°	0.061